## Computed proton affinities (isolated molecules, 298.15 K, machine-learned potential, ±2 kJ/mol)

### COC(=O)C1CC(O)C(=O)O1

ion formed,atom,proton affinity (kJ/mol)
COC(=[OH+])C1CC(O)C(=O)O1,O,839
COC(=O)C1CC(O)C(=[OH+])O1,O,832
COC(=O)C1CC(O)C(=O)[OH+]1,O,774
C[OH+]C(=O)C1CC(O)C(=O)O1,O,772

### COC(=O)C1CC(O)OC1=O

ion formed,atom,proton affinity (kJ/mol)
COC(=O)C1CC(O)OC1=[OH+],O,858
COC(=[OH+])C1CC(O)OC1=O,O,852

### COC(=O)C1CC(OC)C(=O)O1

ion formed,atom,proton affinity (kJ/mol)
COC(=[OH+])C1CC(OC)C(=O)O1,O,861
COC(=O)C1CC(OC)C(=[OH+])O1,O,846
COC(=O)C1CC(OC)C(=O)[OH+]1,O,785
COC1CC(C(=O)[OH+]C)OC1=O,O,758

### COC(=O)C1CC(OC)OC1=O

ion formed,atom,proton affinity (kJ/mol)
COC(=O)C1CC(OC)OC1=[OH+],O,873
COC(=[OH+])C1CC(OC)OC1=O,O,865
COC(=O)C1CC([OH+]C)OC1=O,O,769

### COC(=O)C1CC(S(C)(=O)=O)C(=O)O1

ion formed,atom,proton affinity (kJ/mol)
COC(=[OH+])C1CC(S(C)(=O)=O)C(=O)O1,O,862
COC(=O)C1CC(S(C)(=O)=O)C(=[OH+])O1,O,840
COC(=O)C1CC(S(C)(=O)=[OH+])C(=O)O1,O,830

### COC(=O)C1CC(S(C)(=O)=O)OC1=O

ion formed,atom,proton affinity (kJ/mol)
COC(=[OH+])C1CC(S(C)(=O)=O)OC1=O,O,857
COC(=O)C1CC(S(C)(=O)=O)OC1=[OH+],O,842
C[OH+]C(=O)C1CC(S(C)(=O)=O)OC1=O,O,793

### COC(=O)C1CC(S)OC1=O

ion formed,atom,proton affinity (kJ/mol)
COC(=O)C1CC(S)OC1=[OH+],O,855
COC(=[OH+])C1CC(S)OC1=O,O,853
COC(=O)C1CC([SH2+])OC1=O,S,760
COC(=O)C1CC(S)[OH+]C1=O,O,758

### COC(=O)C1CC(SC)C(=O)O1

ion formed,atom,proton affinity (kJ/mol)
COC(=O)C1CC(SC)C(=[OH+])O1,O,849
COC(=[OH+])C1CC(SC)C(=O)O1,O,844
COC(=O)C1CC([SH+]C)C(=O)O1,S,827
COC(=O)C1CC(SC)C(=O)[OH+]1,O,796
C[OH+]C(=O)C1CC(SC)C(=O)O1,O,769

### COC(=O)C1CC(c2ccccc2)C(=O)O1

ion formed,atom,proton affinity (kJ/mol)
COC(=O)C1CC(c2ccccc2)C(=[OH+])O1,O,862
COC(=[OH+])C1CC(c2ccccc2)C(=O)O1,O,833
COC(=O)C1CC(c2ccccc2)C(=O)[OH+]1,O,802
C[OH+]C(=O)C1CC(c2ccccc2)C(=O)O1,O,767

### COC(=O)C1CC(c2ccccc2)OC1=O

ion formed,atom,proton affinity (kJ/mol)
COC(=O)C1CC(c2ccccc2)OC1=[OH+],O,881
COC(=[OH+])C1CC(c2ccccc2)OC1=O,O,869
COC(=O)C1CC(c2ccccc2)[OH+]C1=O,O,784

### COC1CC(C#N)C(=O)O1

ion formed,atom,proton affinity (kJ/mol)
COC1CC(C#N)C(=[OH+])O1,O,801
COC1CC(C#[NH+])C(=O)O1,N,785
C[OH+]C1CC(C#N)C(=O)O1,O,746

### COC1CC(C#N)OC1=O

ion formed,atom,proton affinity (kJ/mol)
COC1CC(C#N)OC1=[OH+],O,792
COC1CC(C#[NH+])OC1=O,N,776
C[OH+]C1CC(C#N)OC1=O,O,761